Geometry, computed (gas phase, Å, at the energy minimum):

CSCC[N+](C)(C)[O-], C5H13NOS:

21
CSCC[N+](C)(C)[O-]
C -1.4295 -0.0011 0.0303
H 0.5958 -1.9842 1.8003
H 2.5217 -0.0128 -0.6180
H -0.8879 1.5391 -2.4431
H -1.3530 0.9869 0.4814
C 0.6316 -0.9110 1.9864
H 2.3079 -1.6661 0.0462
H -2.5404 1.7745 -3.0289
H -1.9150 -0.6760 0.7332
H 1.4033 -0.6635 2.7069
N 0.9598 -0.1742 0.7406
S -2.5105 0.0602 -1.4123
H -2.0651 2.4240 -1.4478
H 0.3258 0.0600 -1.2058
H -0.0292 -1.5511 -0.5443
H -0.3222 -0.5422 2.3435
O 0.9762 1.1691 0.9935
C 2.2990 -0.5986 0.2668
C -1.9320 1.6005 -2.1451
H 3.0047 -0.3536 1.0529
C -0.0410 -0.4799 -0.3368

Rotational constants (GHz): 3.406, 0.828, 0.781

CC[C@@]1(Nc2[nH]cnc2NC(F)(F)F)CS[C@H]1C(C)=O, C11H15F3N4OS:

35
CC[C@@]1(Nc2[nH]cnc2NC(F)(F)F)CS[C@H]1C(C)=O
H -1.2844 -1.1679 0.0317
C -0.5351 -1.2885 -0.7503
H -3.3096 -0.5270 -3.0316
C -1.1352 0.9643 -1.8189
C 0.8208 -0.0056 -2.4669
H 1.0003 -1.8758 0.6584
C -0.0063 0.0853 -1.1689
H -0.9336 2.0166 -1.6097
C -3.5578 0.4262 -2.5637
N 0.4594 0.9377 3.4442
C -2.5821 0.7018 -1.4628
H 1.6222 0.7300 -2.4933
C 1.2178 0.8184 2.3031
H 0.1282 -3.2196 -0.0673
F 4.6226 -0.0803 2.6569
C -0.7786 0.9580 3.0228
O -2.9300 0.7452 -0.2965
H -3.4712 1.1864 -3.3414
S -0.5822 0.5269 -3.5071
H 1.2012 -0.9927 -2.7129
N 2.6324 0.8558 2.2870
C 0.5505 -2.2358 -0.2635
H 1.7571 0.6606 -0.2535
F 2.9629 -0.9326 3.7242
H -4.5661 0.4016 -2.1642
H 3.0079 1.6108 2.8434
C 3.3146 -0.3338 2.5797
N 0.7615 0.7955 -0.1557
H 1.3455 -2.3604 -0.9990
N -0.8621 0.8662 1.6604
F 3.1192 -1.2382 1.6121
C 0.4170 0.7803 1.1900
H -1.6545 1.0243 3.6431
H -1.7006 0.8772 1.0877
H -1.0518 -1.7111 -1.6175

Rotational constants (GHz): 0.598, 0.185, 0.159

CN(c1cc(OC(F)(F)F)cc([N+](=O)[O-])c1)c1cnncn1, C11H8F3N5O3:

30
CN(c1cc(OC(F)(F)F)cc([N+](=O)[O-])c1)c1cnncn1
H 3.8041 -0.0169 -1.0262
N -4.4811 -0.0357 -1.0931
C 1.1763 1.3685 0.6444
C 0.2513 0.3435 0.4784
H -1.2833 0.0073 -1.6704
C 2.4394 1.1981 0.1033
N -3.3331 0.4058 0.9567
H -5.3768 0.2946 0.7064
F 1.0574 -3.6754 -0.6702
H -0.1148 -1.6254 -0.2780
C -2.1777 0.2948 0.3156
N -1.0336 0.4634 1.0469
H -0.1837 0.8524 2.8969
H -1.4664 1.9991 2.4411
C -4.4233 0.2214 0.2018
O 3.0957 3.2352 0.9566
C -2.1875 0.0538 -1.0824
C 2.8158 0.0758 -0.6069
C -1.1519 0.9557 2.4173
N -3.3100 -0.1011 -1.7488
C 0.6034 -0.8250 -0.2040
O 2.3316 -2.0267 -1.4604
C 1.4956 -3.0475 -1.7603
H -1.8906 0.3657 2.9502
C 1.8720 -0.9320 -0.7540
N 3.4271 2.2763 0.2771
O 4.5102 2.1394 -0.2675
H 0.9329 2.2784 1.1690
F 0.4286 -2.6419 -2.4447
F 2.1724 -3.9015 -2.4946

Rotational constants (GHz): 0.293, 0.221, 0.139

C1CS[C@@H]2CC[C@@]2(OC[C@@H]2CCC[C@]34CCO[C@H]3CS[C@H]24)C1, C18H28O2S2:

50
C1CS[C@@H]2CC[C@@]2(OC[C@@H]2CCC[C@]34CCO[C@H]3CS[C@H]24)C1
C -0.0740 2.3962 2.3754
O -2.3509 1.6768 2.4543
H -1.9098 -1.2183 3.9675
H -1.5844 1.0810 4.2836
H 0.9594 1.0032 4.4778
C 0.9667 -1.4302 -3.4584
H 1.9806 0.4243 -3.0413
C -1.2915 -0.3219 -3.2555
H -1.4701 -0.8108 -4.2173
H 0.1877 0.3762 -5.5153
H 0.2554 2.9193 3.2741
H -0.7809 0.6836 0.5963
H -1.5236 -2.8599 -2.8457
C 0.8901 0.3416 3.6112
H -1.6719 2.8871 0.9527
H 3.1154 -0.8920 1.2740
C -2.3137 -0.8850 -2.2557
H 1.5579 0.7981 0.4065
C 1.5664 -0.0884 -3.9099
H 0.6147 2.6441 1.5689
H 0.6010 -1.9911 -4.3218
C -2.0861 -0.6359 3.0653
H 1.0836 1.7662 -4.9100
H 0.5541 -0.6333 3.9773
C -1.5239 2.7649 2.0253
C -1.3343 -2.0876 -2.1011
C 1.1647 -0.1734 0.7307
C -0.1997 -1.1276 -2.5441
C -0.1592 0.8936 2.6526
C 2.2535 0.1620 2.9553
H 2.0623 -1.1752 -0.9425
C -0.2123 0.1123 1.3291
H -2.3574 -0.3098 -1.3346
S -1.1740 -1.4010 1.6827
H 2.3895 -0.2773 -4.6026
H 1.7314 -2.0434 -2.9784
H -1.8409 3.6812 2.5251
H 1.7921 -1.7425 2.0664
S -0.8513 1.3784 -3.6059
H -3.3153 -1.0808 -2.6280
O 0.2180 -0.3603 -1.4242
H -1.2489 -2.5333 -1.1132
H 2.9609 -0.2452 3.6786
C -1.5661 0.7822 3.2270
H 0.6633 -2.0229 -0.2627
C 1.0626 -1.0327 -0.5152
C 0.5761 0.8505 -4.6106
H -3.1521 -0.6197 2.8524
H 2.6453 1.1335 2.6388
C 2.1394 -0.7568 1.7449

Rotational constants (GHz): 0.426, 0.162, 0.154

C1CS[C@@H]2CC[C@@]2(OC[C@H]2CCC[C@]34CCO[C@H]3CS[C@@H]24)C1, C18H28O2S2:

50
C1CS[C@@H]2CC[C@@]2(OC[C@H]2CCC[C@]34CCO[C@H]3CS[C@@H]24)C1
C 1.5685 0.8275 2.7453
H -0.6073 0.3165 -3.1997
C -1.9536 -1.4734 0.7207
H 0.2187 -0.1083 0.4835
H -4.4500 -1.1788 -1.4255
H 1.8494 0.6747 3.7842
H -2.3779 -1.5844 -2.7068
H 0.5637 0.4487 2.5861
O -4.1356 -2.3082 0.2287
C -0.1368 0.0497 -2.2488
H 5.0119 -0.4152 0.5687
H 3.2129 0.7754 -1.5987
C 2.3081 1.6185 0.8475
C -3.9251 -1.0988 -0.4732
S 2.7528 -1.1553 0.7623
C -0.7358 0.9421 -1.1502
H -2.6193 -3.5574 0.8035
C -1.8234 -1.7913 -1.7858
H -0.7181 1.9778 -1.5011
H 0.0487 -2.0124 -2.8344
H -1.9448 -2.8554 -1.5725
H -2.6602 0.6815 -1.9535
H 3.3762 2.9389 -0.4869
C 4.1862 -0.4744 -0.1440
C -4.4354 0.1282 0.3226
C 2.5968 0.3656 1.6978
H -5.3848 0.4877 -0.0656
H 3.5800 0.5344 2.1458
S -3.1837 1.4570 0.2258
C -0.3474 -1.4429 -1.9920
H 0.9266 0.2683 -2.3430
C -2.9850 -2.5593 1.0463
C 3.9703 0.8842 -0.8240
C -2.4154 -0.9549 -0.6530
H 4.4465 -1.2223 -0.8915
H -0.9448 -1.8796 0.7015
H -0.4442 1.4825 0.9077
C 0.0764 0.9135 0.1328
H 4.9083 1.1454 -1.3196
H -1.9903 -0.6712 1.4578
C 3.5556 2.0403 0.1047
H -3.2762 -2.5470 2.0971
H 4.3493 2.2587 0.8224
C 1.7638 2.2595 2.1524
O 1.3325 1.4956 -0.1705
H 0.8805 2.8855 2.0453
H -4.5723 -0.1522 1.3649
H 2.5380 2.8121 2.6821
C -2.1907 0.5188 -0.9772
H 0.2364 -1.7459 -1.1201

Rotational constants (GHz): 0.465, 0.158, 0.150

O=C1[C@@H](OC(F)(F)F)CC[C@H]1C(F)(F)F, C7H6F6O2:

21
O=C1[C@@H](OC(F)(F)F)CC[C@H]1C(F)(F)F
H -0.1269 -1.2038 2.0326
H -0.2059 0.4746 2.5373
H 1.9172 -0.2649 1.0708
H 1.0654 1.1993 0.5624
H -2.2380 -0.7668 1.0547
F -2.4807 1.5243 2.2540
C -2.1169 1.3239 0.9807
F 2.6371 -0.0349 -3.2777
C -0.9914 -0.2425 -0.6267
C -1.4694 -0.0330 0.8179
C -0.1976 -0.1794 1.6697
O -1.6644 -0.2032 -1.6157
F 3.1343 -0.8075 -1.3260
C 2.1562 -0.6748 -2.2333
F 1.8200 -1.9127 -2.6081
H 0.6426 -1.5983 -0.5513
C 0.9674 0.1253 0.7176
F -3.2034 1.4552 0.2293
C 0.5143 -0.5119 -0.5841
F -1.2718 2.3133 0.6540
O 1.1116 0.0179 -1.7581

Rotational constants (GHz): 1.415, 0.301, 0.284